Calculated reaction enthalpies from bond strengths (isolated molecules, 298.15 K, bond dissociation enthalpies in kJ/mol, machine-learned potential, ±1.9 kJ/mol)

COCC=[N+](C)[O-] + chlorine (ClCl) -> hydrogen chloride (Cl) + COCC=[N+]([O-])CCl
Broken: H-C in COCC=[N+](C)[O-] 399.6, Cl-Cl in chlorine (ClCl) 242.0
Formed: H-Cl in hydrogen chloride (Cl) 431.1, C-Cl in COCC=[N+]([O-])CCl 311.2
ΔH = 641.6 - 742.3 = -100.7 kJ/mol

Sc1ncco1 + chloromethane (CCl) -> CSc1ncco1 + hydrogen chloride (Cl)
Broken: S-H in Sc1ncco1 335.4, C-Cl in chloromethane (CCl) 349.7
Formed: S-C in CSc1ncco1 287.1, H-Cl in hydrogen chloride (Cl) 431.1
ΔH = 685.1 - 718.2 = -33.1 kJ/mol

NCCF + hydrogen sulfide (S) -> NS + CCF
Broken: N-C in NCCF 364.2, S-H in hydrogen sulfide (S) 380.5
Formed: N-S in NS 278.6, C-H in CCF 430.6
ΔH = 744.7 - 709.2 = 35.5 kJ/mol

CS(=O)(=O)NCF + hydrogen ([H][H]) -> fluoromethane (CF) + CS(N)(=O)=O
Broken: C-N in CS(=O)(=O)NCF 396.7, H-H in hydrogen ([H][H]) 435.4
Formed: C-H in fluoromethane (CF) 422.7, N-H in CS(N)(=O)=O 443.1
ΔH = 832.1 - 865.8 = -33.7 kJ/mol